**Conformers, computed (isolated molecules, atoms numbered as in the SMILES, hydrogens last, from a machine-learned potential, ±0.4 kJ/mol)**

C1CN[C@@H]2[C@@H](C1)CO[C@H]1NCC[C@@H]21:

conformer,shape,relative energy (kJ/mol)
1,differs in other angles,0.0
2,differs in other angles,23.0
3,differs in other angles,27.5
4,differs in other angles,31.0

C1CN[C@@H]2[C@@H](C1)CO[C@H]1NCC[C@H]21:

conformer,shape,relative energy (kJ/mol)
1,differs in other angles,0.0
2,differs in other angles,5.6
3,differs in other angles,19.0

NS(=O)(=O)c1ncn(C(F)(F)F)c1/C=C/c1nccnn1:

conformer,shape,relative energy (kJ/mol)
1,H22-N1-S2-O3 -47°; N1-S2-C5-N6 13°; C7-N8-C9-F10 123°; N8-C13-C14-C15 157°; C14-C15-C16-N17 179°,0.0
2,H22-N1-S2-O3 -51°; N1-S2-C5-N6 -7°; C7-N8-C9-F10 118°; N8-C13-C14-C15 -159°; C14-C15-C16-N17 1°,0.4
3,H22-N1-S2-O3 140°; N1-S2-C5-N6 61°; C7-N8-C9-F10 -2°; N8-C13-C14-C15 -141°; C14-C15-C16-N17 5°,10.9
4,H22-N1-S2-O3 12°; N1-S2-C5-N6 96°; C7-N8-C9-F10 -121°; N8-C13-C14-C15 -143°; C14-C15-C16-N17 2°,11.4

NCc1cccc(Cc2ccco2)c1:

conformer,shape,relative energy (kJ/mol)
1,H15-N1-C2-C3 -58°; N1-C2-C3-C4 89°; C6-C7-C8-C9 -92°; C7-C8-C9-C10 3°,0.0
2,H15-N1-C2-C3 58°; N1-C2-C3-C4 -89°; C6-C7-C8-C9 87°; C7-C8-C9-C10 0°,0.0
3,H15-N1-C2-C3 -58°; N1-C2-C3-C4 88°; C6-C7-C8-C9 88°; C7-C8-C9-C10 0°,0.2
4,H15-N1-C2-C3 -58°; N1-C2-C3-C4 91°; C6-C7-C8-C9 -99°; C7-C8-C9-C10 108°,2.0

CC[C@@H]1NCC[C@@H]2CCCN(CC)[C@@H]2[C@@H](C(C)C)O1:

conformer,shape,relative energy (kJ/mol)
1,C1-C2-C3-N4 -66°; C10-N11-C12-C13 -70°; C14-C15-C16-C17 -88°; C6 on C7 equatorial; C12 on N11 axial; C15 on C14 axial,0.0
2,C1-C2-C3-N4 62°; C10-N11-C12-C13 -66°; C14-C15-C16-C17 -90°; C6 on C7 equatorial; C12 on N11 axial; C15 on C14 axial,0.3
3,C1-C2-C3-N4 -74°; C10-N11-C12-C13 -78°; C14-C15-C16-C17 -168°,0.7
4,C1-C2-C3-N4 -60°; C10-N11-C12-C13 -160°; C14-C15-C16-C17 -173°; C6 on C7 equatorial; C12 on N11 axial; C15 on C14 axial,1.8
5,C1-C2-C3-N4 -70°; C10-N11-C12-C13 -63°; C14-C15-C16-C17 73°,3.0

CC[C@@H]1NCC[C@@H]2CCCN(CC)[C@@H]2[C@H](C(C)C)O1:

conformer,shape,relative energy (kJ/mol)
1,C1-C2-C3-N4 -175°; C10-N11-C12-C13 -163°; C14-C15-C16-C17 81°,0.0
2,C1-C2-C3-N4 61°; C10-N11-C12-C13 -162°; C14-C15-C16-C17 78°,2.3
3,C1-C2-C3-N4 -173°; C10-N11-C12-C13 65°; C14-C15-C16-C17 153°,4.0
4,C1-C2-C3-N4 -64°; C10-N11-C12-C13 -64°; C14-C15-C16-C17 80°,4.2
5,C1-C2-C3-N4 60°; C10-N11-C12-C13 64°; C14-C15-C16-C17 80°,6.3